Vibrations (computed, isolated molecules, harmonic)

C=CC[N@@]1C[C@@H]1Br, C5H8BrN

Frequencies (harmonic, cm-1): 76, 105, 172, 249, 284, 312, 414, 566, 571, 645, 844, 905, 934, 952, 965, 1017, 1042, 1053, 1073, 1111, 1120, 1200, 1250, 1290, 1323, 1347, 1396, 1455, 1492, 1505, 1696, 2945, 3057, 3113, 3152, 3164, 3174, 3223, 3250
Zero-point energy: 76.4 kcal/mol
Entropy at 298.15 K (vibrations below 60 cm^-1 counted as 60): 369.4 J/(mol K)
Rotational constants (GHz): 3.145, 1.047, 0.818

C=CC[N@@]1C[C@H]1C(N)=O, C6H10N2O

Frequencies (harmonic, cm-1): 63, 75, 96, 188, 222, 276, 319, 397, 404, 434, 457, 564, 623, 644, 740, 786, 845, 925, 945, 952, 984, 1020, 1029, 1051, 1103, 1116, 1126, 1156, 1198, 1280, 1297, 1317, 1326, 1372, 1450, 1461, 1501, 1506, 1629, 1694, 1759, 3038, 3087, 3118, 3141, 3153, 3162, 3219, 3235, 3602, 3738
Zero-point energy: 99.8 kcal/mol
Entropy at 298.15 K (vibrations below 60 cm^-1 counted as 60): 397.3 J/(mol K)
Rotational constants (GHz): 1.997, 1.605, 1.118

C=CC[N@@]1C[C@@H]1CC(C)=O, C8H13NO

Frequencies (harmonic, cm-1): 38, 53, 68, 96, 122, 171, 209, 296, 337, 377, 420, 423, 462, 531, 595, 654, 778, 834, 860, 888, 930, 950, 953, 984, 999, 1021, 1050, 1070, 1099, 1118, 1126, 1166, 1203, 1218, 1255, 1277, 1300, 1314, 1320, 1368, 1394, 1436, 1463, 1469, 1479, 1482, 1500, 1515, 1696, 1773, 2972, 3040, 3059, 3064, 3112, 3113, 3118, 3132, 3143, 3163, 3165, 3208, 3237
Zero-point energy: 123.9 kcal/mol
Entropy at 298.15 K (vibrations below 60 cm^-1 counted as 60): 437.4 J/(mol K)
Rotational constants (GHz): 1.561, 1.085, 0.780